## Bond lengths and angles, computed (gas phase, atoms numbered as in the SMILES, hydrogens last)

### CO[C@@H]1C[C@H]1OCc1ccccc1

bond: length (Å)
- C1-O2: 1.414
- O2-C3: 1.389
- C3-C4: 1.496
- C4-C5: 1.496
- C5-O6: 1.394
- O6-C7: 1.418
- C7-C8: 1.508
- C8:C9: 1.392
- C9:C10: 1.392
- C10:C11: 1.389
- C11:C12: 1.393
- C12:C13: 1.389
- C5-C3: 1.500
- C13:C8: 1.395

angle: value (degrees)
- C1-O2-C3: 111.3
- O2-C3-C4: 116.7
- O2-C3-C5: 118.9
- C4-C3-C5: 59.9
- C3-C4-C5: 60.2
- C4-C5-O6: 116.2
- C4-C5-C3: 59.9
- O6-C5-C3: 118.8
- C5-O6-C7: 112.1
- O6-C7-C8: 113.2
- C7-C8-C9: 120.6
- C7-C8-C13: 120.2
- C9-C8-C13: 119.1
- C8-C9-C10: 120.6

### CO[C@@H]1C[C@@H]1S(C)(=O)=O

bond: length (Å)
- C1-O2: 1.417
- O2-C3: 1.385
- C3-C4: 1.493
- C4-C5: 1.512
- C5-S6: 1.765
- S6-C7: 1.762
- S6=O8: 1.434
- S6=O9: 1.433
- C5-C3: 1.499

angle: value (degrees)
- C1-O2-C3: 111.9
- O2-C3-C4: 120.1
- O2-C3-C5: 117.6
- C4-C3-C5: 60.7
- C3-C4-C5: 59.8
- C4-C5-S6: 116.5
- C4-C5-C3: 59.4
- S6-C5-C3: 121.5
- C5-S6-C7: 103.8
- C5-S6-O8: 106.4
- C5-S6-O9: 109.1
- C7-S6-O8: 108.2
- C7-S6-O9: 108.2
- O8-S6-O9: 120.0

### CO[C@@H]1C[C@@]2(B(O)O)CN[C@@H](SCc3cc(C=O)ncn3)[C@H]2N1

bond: length (Å)
- C1-O2: 1.418
- O2-C3: 1.447
- C3-C4: 1.523
- C4-C5: 1.546
- C5-B6: 1.587
- B6-O7: 1.357
- B6-O8: 1.367
- C5-C9: 1.545
- C9-N10: 1.468
- N10-C11: 1.453
- C11-S12: 1.827
- S12-C13: 1.816
- C13-C14: 1.493
- C14:C15: 1.393
- C15:C16: 1.385
- C16-C17: 1.492
- C17=O18: 1.208
- C16:N19: 1.336
- N19:C20: 1.333
- C20:N21: 1.331
- C11-C22: 1.546
- C22-N23: 1.455
- N23-C3: 1.421
- C22-C5: 1.565
- N21:C14: 1.340

angle: value (degrees)
- C1-O2-C3: 112.5
- O2-C3-C4: 111.7
- O2-C3-N23: 110.2
- C4-C3-N23: 103.5
- C3-C4-C5: 104.6
- C4-C5-B6: 113.4
- C4-C5-C9: 114.4
- C4-C5-C22: 103.1
- B6-C5-C9: 112.8
- B6-C5-C22: 108.2
- C9-C5-C22: 103.9
- C5-B6-O7: 123.0
- C5-B6-O8: 118.3
- O7-B6-O8: 118.6

### CO[C@@H]1C[C@]2(B(O)O)CN[C@@H](SCc3cc(C=O)ncn3)[C@@H]2N1

bond: length (Å)
- C1-O2: 1.412
- O2-C3: 1.431
- C3-C4: 1.532
- C4-C5: 1.561
- C5-B6: 1.577
- B6-O7: 1.366
- B6-O8: 1.360
- C5-C9: 1.528
- C9-N10: 1.470
- N10-C11: 1.457
- C11-S12: 1.827
- S12-C13: 1.814
- C13-C14: 1.497
- C14:C15: 1.394
- C15:C16: 1.382
- C16-C17: 1.494
- C17=O18: 1.207
- C16:N19: 1.340
- N19:C20: 1.327
- C20:N21: 1.337
- C11-C22: 1.562
- C22-N23: 1.459
- N23-C3: 1.431
- C22-C5: 1.550
- N21:C14: 1.338

angle: value (degrees)
- C1-O2-C3: 112.3
- O2-C3-C4: 111.8
- O2-C3-N23: 110.2
- C4-C3-N23: 103.2
- C3-C4-C5: 106.1
- C4-C5-B6: 109.5
- C4-C5-C9: 112.5
- C4-C5-C22: 103.1
- B6-C5-C9: 118.1
- B6-C5-C22: 109.6
- C9-C5-C22: 102.8
- C5-B6-O7: 120.2
- C5-B6-O8: 120.6
- O7-B6-O8: 119.1

### CO[C@@H]1C[C@@]2([C@H](C)c3nscc3Br)[C@H](CC[C@H]2C(=O)O)S1

bond: length (Å)
- C1-O2: 1.412
- O2-C3: 1.402
- C3-C4: 1.512
- C4-C5: 1.537
- C5-C6: 1.559
- C6-C7: 1.527
- C6-C8: 1.505
- C8:N9: 1.322
- N9:S10: 1.643
- S10:C11: 1.694
- C11:C12: 1.367
- C12-Br13: 1.876
- C5-C14: 1.561
- C14-C15: 1.526
- C15-C16: 1.520
- C16-C17: 1.532
- C17-C18: 1.507
- C18=O19: 1.203
- C18-O20: 1.354
- C14-S21: 1.830
- S21-C3: 1.820
- C17-C5: 1.574
- C12:C8: 1.428

angle: value (degrees)
- C1-O2-C3: 114.1
- O2-C3-C4: 107.4
- O2-C3-S21: 114.8
- C4-C3-S21: 104.5
- C3-C4-C5: 108.8
- C4-C5-C6: 108.1
- C4-C5-C14: 106.5
- C4-C5-C17: 116.7
- C6-C5-C14: 109.9
- C6-C5-C17: 112.0
- C14-C5-C17: 103.3
- C5-C6-C7: 113.4
- C5-C6-C8: 113.1
- C7-C6-C8: 110.0

### CO[C@@H]1C[C@@]2(C(F)(F)F)CCCC[C@@]2(OC)CS1

bond: length (Å)
- C1-O2: 1.416
- O2-C3: 1.396
- C3-C4: 1.512
- C4-C5: 1.545
- C5-C6: 1.548
- C6-F7: 1.348
- C6-F8: 1.330
- C6-F9: 1.340
- C5-C10: 1.543
- C10-C11: 1.525
- C11-C12: 1.523
- C12-C13: 1.528
- C13-C14: 1.542
- C14-O15: 1.418
- O15-C16: 1.412
- C14-C17: 1.539
- C17-S18: 1.800
- S18-C3: 1.830
- C14-C5: 1.559

angle: value (degrees)
- C1-O2-C3: 113.3
- O2-C3-C4: 107.0
- O2-C3-S18: 110.4
- C4-C3-S18: 110.1
- C3-C4-C5: 116.1
- C4-C5-C6: 104.0
- C4-C5-C10: 110.1
- C4-C5-C14: 112.2
- C6-C5-C10: 108.5
- C6-C5-C14: 112.0
- C10-C5-C14: 109.8
- C5-C6-F7: 109.8
- C5-C6-F8: 113.9
- C5-C6-F9: 114.1